Computed bonds broken and formed (isolated molecules, 298.15 K, bond dissociation enthalpies in kcal/mol, from a machine-learned potential, ±0.5 kcal/mol)

NC(=O)c1nc(F)cs1 + water, O → O=C(O)c1nc(F)cs1 + ammonia, N: ΔH 5.6 kcal/mol
  broken: C-N in NC(=O)c1nc(F)cs1 104.3, O-H in water, O 118.6
  formed: C-O in O=C(O)c1nc(F)cs1 110.1, N-H in ammonia, N 107.2